Bond lengths and angles, calculated (isolated molecules, atoms numbered as in the SMILES, hydrogens last)

**C=Cc1nc(SC)cs1**

{"bond": "C1=C2", "length_angstrom": 1.336}
{"bond": "C2-C3", "length_angstrom": 1.456}
{"bond": "C3:N4", "length_angstrom": 1.307}
{"bond": "N4:C5", "length_angstrom": 1.373}
{"bond": "C5-S6", "length_angstrom": 1.753}
{"bond": "S6-C7", "length_angstrom": 1.803}
{"bond": "C5:C8", "length_angstrom": 1.366}
{"bond": "C8:S9", "length_angstrom": 1.712}
{"bond": "S9:C3", "length_angstrom": 1.732}

{"angle": "C1-C2-C3", "value_degrees": 125.0}
{"angle": "C2-C3-N4", "value_degrees": 122.3}
{"angle": "C2-C3-S9", "value_degrees": 123.3}
{"angle": "N4-C3-S9", "value_degrees": 114.4}
{"angle": "C3-N4-C5", "value_degrees": 110.8}
{"angle": "N4-C5-S6", "value_degrees": 120.9}
{"angle": "N4-C5-C8", "value_degrees": 115.4}
{"angle": "S6-C5-C8", "value_degrees": 123.7}
{"angle": "C5-S6-C7", "value_degrees": 99.6}
{"angle": "C5-C8-S9", "value_degrees": 109.9}
{"angle": "C8-S9-C3", "value_degrees": 89.4}

**C=Cc1ccccc1CCCc1nc[nH]n1**

{"bond": "C1=C2", "length_angstrom": 1.337}
{"bond": "C2-C3", "length_angstrom": 1.474}
{"bond": "C3:C4", "length_angstrom": 1.399}
{"bond": "C4:C5", "length_angstrom": 1.387}
{"bond": "C5:C6", "length_angstrom": 1.390}
{"bond": "C6:C7", "length_angstrom": 1.389}
{"bond": "C7:C8", "length_angstrom": 1.394}
{"bond": "C8-C9", "length_angstrom": 1.504}
{"bond": "C9-C10", "length_angstrom": 1.529}
{"bond": "C10-C11", "length_angstrom": 1.527}
{"bond": "C11-C12", "length_angstrom": 1.490}
{"bond": "C12:N13", "length_angstrom": 1.368}
{"bond": "N13:C14", "length_angstrom": 1.316}
{"bond": "C14:N15", "length_angstrom": 1.340}
{"bond": "N15:N16", "length_angstrom": 1.354}
{"bond": "C8:C3", "length_angstrom": 1.406}
{"bond": "N16:C12", "length_angstrom": 1.323}

{"angle": "C1-C2-C3", "value_degrees": 124.3}
{"angle": "C2-C3-C4", "value_degrees": 120.2}
{"angle": "C2-C3-C8", "value_degrees": 120.8}
{"angle": "C4-C3-C8", "value_degrees": 119.0}
{"angle": "C3-C4-C5", "value_degrees": 121.3}
{"angle": "C4-C5-C6", "value_degrees": 119.7}
{"angle": "C5-C6-C7", "value_degrees": 119.5}
{"angle": "C6-C7-C8", "value_degrees": 121.5}
{"angle": "C7-C8-C9", "value_degrees": 119.6}
{"angle": "C7-C8-C3", "value_degrees": 119.0}
{"angle": "C9-C8-C3", "value_degrees": 121.4}
{"angle": "C8-C9-C10", "value_degrees": 112.2}
{"angle": "C9-C10-C11", "value_degrees": 112.4}
{"angle": "C10-C11-C12", "value_degrees": 111.8}

**CN(CNS(=O)(=O)[C@@H]1CCCCCN1)[C@@H]1CC[C@@H]1F**

{"bond": "C1-N2", "length_angstrom": 1.453}
{"bond": "N2-C3", "length_angstrom": 1.435}
{"bond": "C3-N4", "length_angstrom": 1.477}
{"bond": "N4-S5", "length_angstrom": 1.625}
{"bond": "S5=O6", "length_angstrom": 1.432}
{"bond": "S5=O7", "length_angstrom": 1.429}
{"bond": "S5-C8", "length_angstrom": 1.801}
{"bond": "C8-C9", "length_angstrom": 1.526}
{"bond": "C9-C10", "length_angstrom": 1.526}
{"bond": "C10-C11", "length_angstrom": 1.529}
{"bond": "C11-C12", "length_angstrom": 1.529}
{"bond": "C12-C13", "length_angstrom": 1.533}
{"bond": "C13-N14", "length_angstrom": 1.461}
{"bond": "N2-C15", "length_angstrom": 1.443}
{"bond": "C15-C16", "length_angstrom": 1.542}
{"bond": "C16-C17", "length_angstrom": 1.549}
{"bond": "C17-C18", "length_angstrom": 1.533}
{"bond": "C18-F19", "length_angstrom": 1.386}
{"bond": "N14-C8", "length_angstrom": 1.446}
{"bond": "C18-C15", "length_angstrom": 1.540}

{"angle": "C1-N2-C3", "value_degrees": 112.7}
{"angle": "C1-N2-C15", "value_degrees": 111.7}
{"angle": "C3-N2-C15", "value_degrees": 111.7}
{"angle": "N2-C3-N4", "value_degrees": 113.8}
{"angle": "C3-N4-S5", "value_degrees": 120.4}
{"angle": "N4-S5-O6", "value_degrees": 107.5}
{"angle": "N4-S5-O7", "value_degrees": 107.0}
{"angle": "N4-S5-C8", "value_degrees": 105.5}
{"angle": "O6-S5-O7", "value_degrees": 121.2}
{"angle": "O6-S5-C8", "value_degrees": 107.9}
{"angle": "O7-S5-C8", "value_degrees": 106.7}
{"angle": "S5-C8-C9", "value_degrees": 108.9}
{"angle": "S5-C8-N14", "value_degrees": 107.0}
{"angle": "C9-C8-N14", "value_degrees": 114.8}

**CC(=O)C(=O)CC(=O)B(O)O**

{"bond": "C1-C2", "length_angstrom": 1.493}
{"bond": "C2=O3", "length_angstrom": 1.212}
{"bond": "C2-C4", "length_angstrom": 1.539}
{"bond": "C4=O5", "length_angstrom": 1.206}
{"bond": "C4-C6", "length_angstrom": 1.509}
{"bond": "C6-C7", "length_angstrom": 1.520}
{"bond": "C7=O8", "length_angstrom": 1.222}
{"bond": "C7-B9", "length_angstrom": 1.602}
{"bond": "B9-O10", "length_angstrom": 1.350}
{"bond": "B9-O11", "length_angstrom": 1.353}

{"angle": "C1-C2-O3", "value_degrees": 124.7}
{"angle": "C1-C2-C4", "value_degrees": 116.9}
{"angle": "O3-C2-C4", "value_degrees": 118.4}
{"angle": "C2-C4-O5", "value_degrees": 120.1}
{"angle": "C2-C4-C6", "value_degrees": 115.0}
{"angle": "O5-C4-C6", "value_degrees": 124.9}
{"angle": "C4-C6-C7", "value_degrees": 110.7}
{"angle": "C6-C7-O8", "value_degrees": 119.6}
{"angle": "C6-C7-B9", "value_degrees": 121.8}
{"angle": "O8-C7-B9", "value_degrees": 118.6}
{"angle": "C7-B9-O10", "value_degrees": 118.0}
{"angle": "C7-B9-O11", "value_degrees": 119.4}
{"angle": "O10-B9-O11", "value_degrees": 122.7}

**CCN(N)[C@@H]1C[C@@H](NC)SC[C@]1(S)[P@](CC(F)F)[C@@H](Cl)C(C)(C)C**

{"bond": "C1-C2", "length_angstrom": 1.519}
{"bond": "C2-N3", "length_angstrom": 1.465}
{"bond": "N3-N4", "length_angstrom": 1.427}
{"bond": "N3-C5", "length_angstrom": 1.467}
{"bond": "C5-C6", "length_angstrom": 1.540}
{"bond": "C6-C7", "length_angstrom": 1.523}
{"bond": "C7-N8", "length_angstrom": 1.447}
{"bond": "N8-C9", "length_angstrom": 1.457}
{"bond": "C7-S10", "length_angstrom": 1.824}
{"bond": "S10-C11", "length_angstrom": 1.810}
{"bond": "C11-C12", "length_angstrom": 1.529}
{"bond": "C12-S13", "length_angstrom": 1.839}
{"bond": "C12-P14", "length_angstrom": 1.892}
{"bond": "P14-C15", "length_angstrom": 1.855}
{"bond": "C15-C16", "length_angstrom": 1.506}
{"bond": "C16-F17", "length_angstrom": 1.362}
{"bond": "C16-F18", "length_angstrom": 1.365}
{"bond": "P14-C19", "length_angstrom": 1.874}
{"bond": "C19-Cl20", "length_angstrom": 1.811}
{"bond": "C19-C21", "length_angstrom": 1.546}
{"bond": "C21-C22", "length_angstrom": 1.532}
{"bond": "C21-C23", "length_angstrom": 1.530}
{"bond": "C21-C24", "length_angstrom": 1.526}
{"bond": "C12-C5", "length_angstrom": 1.553}

{"angle": "C1-C2-N3", "value_degrees": 114.0}
{"angle": "C2-N3-N4", "value_degrees": 110.7}
{"angle": "C2-N3-C5", "value_degrees": 114.0}
{"angle": "N4-N3-C5", "value_degrees": 111.9}
{"angle": "N3-C5-C6", "value_degrees": 115.5}
{"angle": "N3-C5-C12", "value_degrees": 112.0}
{"angle": "C6-C5-C12", "value_degrees": 113.7}
{"angle": "C5-C6-C7", "value_degrees": 118.0}
{"angle": "C6-C7-N8", "value_degrees": 109.5}
{"angle": "C6-C7-S10", "value_degrees": 110.7}
{"angle": "N8-C7-S10", "value_degrees": 107.4}
{"angle": "C7-N8-C9", "value_degrees": 113.5}
{"angle": "C7-S10-C11", "value_degrees": 96.6}
{"angle": "S10-C11-C12", "value_degrees": 113.2}